**Vibrations (calculated, isolated molecules, harmonic)**

O=[N+]([O-])[C@@H]1C[C@@H]2CCC[C@@H]2C1, C8H13NO2:

Vibrational wavenumbers, cm⁻¹: 37, 80, 103, 198, 233, 322, 360, 367, 416, 550, 553, 590, 690, 726, 750, 801, 836, 874, 910, 917, 924, 952, 979, 989, 995, 1036, 1059, 1068, 1086, 1140, 1147, 1199, 1224, 1228, 1262, 1277, 1282, 1304, 1314, 1332, 1346, 1349, 1355, 1361, 1371, 1377, 1410, 1493, 1495, 1495, 1509, 1517, 1610, 3038, 3043, 3045, 3055, 3058, 3068, 3083, 3096, 3097, 3109, 3114, 3118, 3134
Zero-point energy: 131.3 kcal/mol
Entropy at 298.15 K (vibrations below 60 cm^-1 counted as 60): 401.1 J/(mol K)
Rotational constants (GHz): 2.530, 0.683, 0.663

CC(=O)[C@]12CNN([Si](C)(C)C)[C@H]1O[C@H](B(O)OC=O)C2, C11H21BN2O5Si:

Vibrational wavenumbers, cm⁻¹: 23, 30, 36, 44, 49, 54, 78, 102, 119, 136, 146, 157, 163, 168, 179, 190, 194, 206, 216, 220, 244, 254, 296, 317, 348, 365, 389, 421, 444, 470, 550, 590, 608, 626, 633, 660, 672, 677, 697, 702, 724, 765, 766, 784, 793, 825, 862, 864, 875, 880, 903, 927, 945, 967, 991, 1002, 1009, 1034, 1051, 1058, 1059, 1078, 1119, 1133, 1144, 1193, 1207, 1221, 1252, 1277, 1286, 1288, 1288, 1294, 1298, 1309, 1330, 1372, 1385, 1389, 1396, 1432, 1436, 1455, 1460, 1462, 1465, 1467, 1471, 1479, 1482, 1488, 1498, 1508, 1760, 1790, 3024, 3028, 3030, 3035, 3047, 3061, 3075, 3084, 3087, 3104, 3108, 3113, 3114, 3116, 3122, 3124, 3130, 3136, 3155, 3451, 3783
Zero-point energy: 207.9 kcal/mol
Entropy at 298.15 K (vibrations below 60 cm^-1 counted as 60): 670.1 J/(mol K)
Rotational constants (GHz): 0.439, 0.212, 0.186

CC(=O)[C@]12CNN([Si](C)(C)C)[C@H]1O[C@@H](B(O)OC=O)C2, C11H21BN2O5Si:

Vibrational wavenumbers, cm⁻¹: 18, 28, 31, 42, 54, 67, 79, 85, 95, 116, 128, 136, 158, 161, 170, 173, 178, 198, 205, 219, 244, 252, 279, 307, 325, 334, 377, 420, 466, 496, 543, 568, 601, 620, 636, 643, 650, 676, 695, 697, 705, 727, 763, 772, 808, 847, 864, 867, 874, 890, 905, 942, 954, 965, 984, 996, 1022, 1046, 1050, 1063, 1076, 1100, 1115, 1122, 1154, 1174, 1195, 1208, 1260, 1278, 1283, 1286, 1289, 1294, 1302, 1322, 1347, 1368, 1390, 1399, 1404, 1425, 1438, 1455, 1459, 1462, 1466, 1469, 1470, 1473, 1480, 1487, 1492, 1494, 1762, 1826, 2997, 3023, 3030, 3032, 3033, 3045, 3058, 3079, 3106, 3106, 3108, 3111, 3114, 3114, 3115, 3117, 3119, 3122, 3164, 3378, 3775
Zero-point energy: 207.3 kcal/mol
Entropy at 298.15 K (vibrations below 60 cm^-1 counted as 60): 682.4 J/(mol K)
Rotational constants (GHz): 0.417, 0.198, 0.153

CC(=O)[C@]12CNN([Si](C)(C)C)[C@@H]1O[C@@H](B(O)OC=O)C2, C11H21BN2O5Si:

Vibrational wavenumbers, cm⁻¹: 24, 31, 38, 53, 62, 70, 90, 102, 132, 140, 151, 158, 162, 172, 177, 188, 200, 213, 223, 225, 259, 270, 305, 317, 338, 360, 379, 403, 469, 488, 550, 555, 582, 633, 651, 678, 682, 694, 702, 705, 709, 751, 759, 770, 783, 794, 817, 858, 866, 868, 902, 910, 941, 960, 961, 986, 1008, 1032, 1038, 1047, 1056, 1104, 1113, 1143, 1184, 1195, 1210, 1217, 1235, 1253, 1283, 1284, 1288, 1292, 1300, 1316, 1325, 1362, 1390, 1403, 1421, 1432, 1442, 1448, 1456, 1460, 1463, 1466, 1468, 1470, 1478, 1480, 1501, 1511, 1748, 1791, 2853, 3025, 3026, 3031, 3051, 3055, 3058, 3079, 3089, 3102, 3104, 3115, 3118, 3119, 3121, 3132, 3148, 3153, 3162, 3452, 3740
Zero-point energy: 207.5 kcal/mol
Entropy at 298.15 K (vibrations below 60 cm^-1 counted as 60): 664.3 J/(mol K)
Rotational constants (GHz): 0.468, 0.230, 0.181

OCCC=C=CCc1ccco1, C10H12O2:

Vibrational wavenumbers, cm⁻¹: 26, 47, 59, 94, 116, 153, 196, 249, 309, 323, 337, 372, 447, 542, 610, 619, 650, 680, 746, 784, 817, 827, 878, 892, 899, 907, 921, 942, 974, 1023, 1039, 1063, 1096, 1106, 1150, 1171, 1191, 1200, 1246, 1260, 1282, 1310, 1335, 1380, 1404, 1414, 1424, 1455, 1473, 1476, 1507, 1552, 1641, 2024, 3025, 3027, 3050, 3070, 3098, 3117, 3142, 3157, 3256, 3268, 3293, 3818
Zero-point energy: 124.3 kcal/mol
Entropy at 298.15 K (vibrations below 60 cm^-1 counted as 60): 457.5 J/(mol K)
Rotational constants (GHz): 1.657, 0.564, 0.467